Relaxed molecules: calculated positions (Å); atoms in no particular order

{"atoms": ["H", "H", "C", "H", "B", "H", "H", "H", "C", "H", "H", "C", "H", "C", "H", "C", "O", "H", "C", "O"],
 "positions": [[1.38, 0.814, -0.553], [2.137, 0.442, 1.499], [-0.311, -0.176, 0.112], [-1.678, 1.99, -3.117], [-0.249, 1.503, -1.922], [1.441, 2.445, -2.231], [-2.239, 0.063, -0.804], [-1.94, -1.543, -0.133], [-1.779, -0.475, 0.016], [-2.284, -0.2, 0.943], [0.404, -2.185, 2.823], [0.446, -0.857, 1.185], [2.333, -1.193, 2.132], [-0.161, -1.692, 2.044], [-1.218, -1.903, 1.994], [1.923, -0.611, 1.31], [-1.531, 1.397, -2.375], [2.45, -0.892, 0.397], [0.317, 0.676, -0.732], [0.555, 2.396, -2.588]]}

Bonds of each atom but hydrogen, with their lengths:
C3: C9 1.501, C12 1.479, C19 1.354
B5: O17 1.364, C19 1.556, O20 1.374
C9: C3 1.501, H7 1.083, H8 1.090, H10 1.091
C12: C3 1.479, C14 1.343, C16 1.503
C14: H11 1.081, C12 1.343, H15 1.079
C16: H2 1.091, C12 1.503, H13 1.087, H18 1.091
O17: H4 0.961, B5 1.364
C19: H1 1.087, C3 1.354, B5 1.556
O20: B5 1.374, H6 0.956

Double bonds: C3=C19, C12=C14

C3=C19 E: C12 and B5 on opposite sides

SMILES: C=C(C)/C(C)=C/B(O)O

Atoms in the order of the SMILES: C14, C12, C16, C3, C9, C19, B5, O20, O17

{"atoms": ["H", "C", "H", "H", "C", "H", "H", "H", "H", "O", "C", "C", "S", "C", "C", "C", "H", "H", "H", "H", "C", "C", "H", "C", "C", "Cl", "C", "C", "H"],
 "positions": [[-4.292, -0.762, -4.217], [1.568, -0.484, 0.952], [-1.854, 1.149, -0.444], [-4.185, 0.98, -1.543], [-4.008, -0.089, -1.53], [2.019, 2.15, 1.636], [4.095, 3.092, 2.556], [-0.623, -1.63, -0.059], [3.832, -1.732, 1.541], [-4.839, -2.512, -2.103], [0.459, 0.152, 0.529], [-5.281, -0.551, -3.816], [-5.33, -1.116, -2.108], [5.121, 1.211, 2.561], [3.885, -0.674, 1.761], [5.059, -0.146, 2.283], [0.392, 1.233, 0.577], [5.915, -0.775, 2.472], [-2.855, -1.747, -1.05], [-5.501, 0.515, -3.849], [-1.789, 0.067, -0.477], [2.864, 1.498, 1.805], [-6.044, -1.108, -4.354], [-0.678, -0.546, -0.016], [2.771, 0.132, 1.509], [6.573, 1.885, 3.216], [4.028, 2.039, 2.327], [-2.905, -0.663, -1.03], [1.596, -1.565, 0.867]]}

Bonds of each atom but hydrogen, with their lengths:
C2: C11 1.347, C25 1.462, H29 1.085
C5: H4 1.084, S13 1.771, C28 1.340
O10: S13 1.480
C11: C2 1.347, H17 1.084, C24 1.441
C12: H1 1.088, S13 1.800, H20 1.089, H23 1.087
S13: C5 1.771, O10 1.480, C12 1.800
C14: C16 1.387, Cl26 1.730, C27 1.391
C15: H9 1.082, C16 1.389, C25 1.398
C16: C14 1.387, C15 1.389, H18 1.079
C21: H3 1.084, C24 1.350, C28 1.444
C22: H6 1.081, C25 1.401, C27 1.386
C24: H8 1.086, C11 1.441, C21 1.350
C25: C2 1.462, C15 1.398, C22 1.401
Cl26: C14 1.730
C27: H7 1.080, C14 1.391, C22 1.386
C28: C5 1.340, H19 1.085, C21 1.444

Double bonds: C2=C11, C5=C28, O10=S13, C21=C24
Aromatic bonds: C14:C16, C14:C27, C15:C16, C15:C25, C22:C25, C22:C27

C5=C28 E: S13 and C21 on opposite sides
C21=C24 E: C28 and C11 on opposite sides
C11=C2 E: C24 and C25 on opposite sides

SMILES: C[S@@](=O)/C=C/C=C/C=C/c1ccc(Cl)cc1

Atoms in the order of the SMILES: C12, S13, O10, C5, C28, C21, C24, C11, C2, C25, C22, C27, C14, Cl26, C16, C15

{"atoms": ["O", "C", "H", "C", "C", "H", "C", "H", "C", "H", "H", "H", "C", "H", "C", "C", "N", "H", "H"],
 "positions": [[2.965, 0.546, 4.05], [1.711, 0.561, 2.0], [-0.534, 1.19, -2.482], [-1.027, 0.312, -2.082], [-0.674, -0.157, -0.877], [2.231, 1.441, 1.634], [0.695, -0.026, 1.159], [0.85, 1.328, -0.443], [2.027, 0.057, 3.201], [3.374, 1.32, 3.653], [1.541, -0.817, 3.609], [-1.17, -1.036, -0.481], [-2.082, -0.284, -2.973], [0.186, -0.907, 1.54], [-2.722, -1.467, -2.401], [0.349, 0.449, -0.052], [-3.215, -2.4, -1.932], [-1.65, -0.564, -3.936], [-2.858, 0.453, -3.186]]}

Bonds of each atom but hydrogen, with their lengths:
O1: C9 1.356, H10 0.961
C2: H6 1.086, C7 1.444, C9 1.340
C4: H3 1.083, C5 1.340, C13 1.504
C5: C4 1.340, H12 1.084, C16 1.447
C7: C2 1.444, H14 1.086, C16 1.346
C9: O1 1.356, C2 1.340, H11 1.080
C13: C4 1.504, C15 1.462, H18 1.092, H19 1.091
C15: C13 1.462, N17 1.155
C16: C5 1.447, C7 1.346, H8 1.085
N17: C15 1.155

Double bonds: C2=C9, C4=C5, C7=C16
Triple bond: C15#N17

C4=C5 E: C13 and C16 on opposite sides
C16=C7 E: C5 and C2 on opposite sides
C2=C9 E: C7 and O1 on opposite sides

SMILES: N#CC/C=C/C=C/C=C/O

Atoms in the order of the SMILES: N17, C15, C13, C4, C5, C16, C7, C2, C9, O1